## Conformers, calculated (gas phase, atoms numbered as in the SMILES, hydrogens last, ±0.4 kJ/mol)

### C=CC(=C)CO/C=C\CC(=O)O

conformer: shape | relative energy (kJ/mol)
1: C1-C2-C3-C4 -178°; C2-C3-C5-O6 60°; C3-C5-O6-C7 66°; C5-O6-C7-C8 -151°; C7-C8-C9-C10 137° | 0.00
2: C1-C2-C3-C4 179°; C2-C3-C5-O6 -179°; C3-C5-O6-C7 78°; C5-O6-C7-C8 -166°; C7-C8-C9-C10 117° | 0.41
3: C1-C2-C3-C4 -179°; C2-C3-C5-O6 175°; C3-C5-O6-C7 -81°; C5-O6-C7-C8 162°; C7-C8-C9-C10 -108° | 0.62
4: C1-C2-C3-C4 -180°; C2-C3-C5-O6 61°; C3-C5-O6-C7 68°; C5-O6-C7-C8 -165°; C7-C8-C9-C10 -143° | 1.32
5: C1-C2-C3-C4 179°; C2-C3-C5-O6 -179°; C3-C5-O6-C7 -177°; C5-O6-C7-C8 -170°; C7-C8-C9-C10 149° | 2.64

### O=C(COc1ccccc1)OC(=O)CC1CC1

1: O1-C2-C3-O4 148°; C2-C3-O4-C5 171°; C3-O4-C5-C6 3°; O1-C2-O11-C12 141°; C2-O11-C12-O13 -26° | 0.00
2: O1-C2-C3-O4 153°; C2-C3-O4-C5 -62°; C3-O4-C5-C6 169°; O1-C2-O11-C12 8°; C2-O11-C12-O13 40° | 0.36
3: O1-C2-C3-O4 151°; C2-C3-O4-C5 151°; C3-O4-C5-C6 140°; O1-C2-O11-C12 141°; C2-O11-C12-O13 -30° | 1.98
4: O1-C2-C3-O4 2°; C2-C3-O4-C5 79°; C3-O4-C5-C6 175°; O1-C2-O11-C12 -106°; C2-O11-C12-O13 1° | 3.59
5: O1-C2-C3-O4 -17°; C2-C3-O4-C5 -71°; C3-O4-C5-C6 177°; O1-C2-O11-C12 -152°; C2-O11-C12-O13 6° | 7.80